Calculated reaction thermochemistry (gas phase, 298.15 K, from a machine-learned potential, ±3 kJ/mol)

{"reaction": "CC(C)C1CC(=O)N1 + methane, C → ethane, CC + CCC1CC(=O)N1", "type": "exchange of groups with methane", "heat_of_reaction_kj_per_mol": 19.8, "gibbs_energy_of_reaction_kj_per_mol": 15.0}
{"reaction": "CC(C)C1CC(=O)N1 + chlorine, ClCl → CC(C)C1(Cl)CC(=O)N1 + hydrogen chloride, Cl", "type": "chlorination of a saturated carbon", "heat_of_reaction_kj_per_mol": -135.4, "gibbs_energy_of_reaction_kj_per_mol": -131.5}
{"reaction": "CC1C(=O)NC1C(N)=O + chlorine, ClCl → CC1(Cl)C(=O)NC1C(N)=O + hydrogen chloride, Cl", "type": "chlorination of a saturated carbon", "heat_of_reaction_kj_per_mol": -116.0, "gibbs_energy_of_reaction_kj_per_mol": -111.5}
{"reaction": "CC1C(=O)NC1C(N)=O + chlorine, ClCl → NC(=O)C1NC(=O)C1CCl + hydrogen chloride, Cl", "type": "chlorination of a saturated carbon", "heat_of_reaction_kj_per_mol": -116.3, "gibbs_energy_of_reaction_kj_per_mol": -114.1}